Enthalpies of homolysis (computed, gas phase, 298.15 K, ±0.5 kcal/mol):

CC(=O)NCC=NCF

bond: radicals formed, enthalpy of homolysis (kcal/mol)
- N-H: CC(=O)[N]CC=NCF + hydrogen atom ([H]), 109.2
- C-F: [CH2]N=CCNC(C)=O + fluorine atom ([F]), 105.2
- C-H: CC(=O)NC[C]=NCF + hydrogen atom ([H]), 101.8
- C-H: [CH2]C(=O)NCC=NCF + hydrogen atom ([H]), 98.5
- C-N: acetyl radical (C[C]=O) + [NH]CC=NCF, 97.6
- C-C: methyl radical ([CH3]) + O=[C]NCC=NCF, 88.8
- C-C: [CH2]NC(C)=O + [CH]=NCF, 88.2
- C-H: CC(=O)NCC=N[CH]F + hydrogen atom ([H]), 86.6
- C-N: CC([NH])=O + [CH2]C=NCF, 86.1
- C-N: CC(=O)NCC=[N] + [CH2]F, 83.3
- C-H: CC(=O)N[CH]C=NCF + hydrogen atom ([H]), 79.4

CC(=O)NCC=NCO

- N-H: CC(=O)[N]CC=NCO + hydrogen atom ([H]), 111.3
- O-H: CC(=O)NCC=NC[O] + hydrogen atom ([H]), 104.2
- C-H: CC(=O)NC[C]=NCO + hydrogen atom ([H]), 99.5
- C-H: [CH2]C(=O)NCC=NCO + hydrogen atom ([H]), 98.5
- C-N: acetyl radical (C[C]=O) + [NH]CC=NCO, 97.9
- C-C: methyl radical ([CH3]) + O=[C]NCC=NCO, 88.6
- C-N: CC([NH])=O + [CH2]C=NCO, 86.2
- C-C: [CH2]NC(C)=O + [CH]=NCO, 86.1
- C-O: [CH2]N=CCNC(C)=O + hydroxyl radical ([OH]), 85.6
- C-H: CC(=O)NCC=N[CH]O + hydrogen atom ([H]), 80.7
- C-H: CC(=O)N[CH]C=NCO + hydrogen atom ([H]), 79.7
- C-N: CC(=O)NCC=[N] + [CH2]O, 77.3

CC(=O)NCC=NCS

- N-H: CC(=O)[N]CC=NCS + hydrogen atom ([H]), 110.9
- C-H: CC(=O)NC[C]=NCS + hydrogen atom ([H]), 99.6
- C-H: [CH2]C(=O)NCC=NCS + hydrogen atom ([H]), 98.4
- C-N: acetyl radical (C[C]=O) + [NH]CC=NCS, 97.8
- C-C: methyl radical ([CH3]) + O=[C]NCC=NCS, 88.9
- S-H: CC(=O)NCC=NC[S] + hydrogen atom ([H]), 87.3
- C-C: [CH2]NC(C)=O + [CH]=NCS, 86.2
- C-N: CC([NH])=O + [CH2]C=NCS, 85.6
- C-H: CC(=O)NCC=N[CH]S + hydrogen atom ([H]), 83.1
- C-H: CC(=O)N[CH]C=NCS + hydrogen atom ([H]), 78.8
- C-N: CC(=O)NCC=[N] + [CH2]S, 70.8
- C-S: [CH2]N=CCNC(C)=O + sulfanyl radical ([SH]), 62.9

CC(=O)NCC=NCS(C)(=O)=O

- N-H: CC(=O)[N]CC=NCS(C)(=O)=O + hydrogen atom ([H]), 107.8
- C-H: [CH2]S(=O)(=O)CN=CCNC(C)=O + hydrogen atom ([H]), 104.8
- C-H: CC(=O)NC[C]=NCS(C)(=O)=O + hydrogen atom ([H]), 99.6
- C-H: [CH2]C(=O)NCC=NCS(C)(=O)=O + hydrogen atom ([H]), 98.5
- C-N: acetyl radical (C[C]=O) + CS(=O)(=O)CN=CC[NH], 97.4
- C-H: CC(=O)NCC=N[CH]S(C)(=O)=O + hydrogen atom ([H]), 91.5
- C-C: methyl radical ([CH3]) + CS(=O)(=O)CN=CCN[C]=O, 89.0
- C-C: [CH2]NC(C)=O + [CH]=NCS(C)(=O)=O, 87.5
- C-N: CC([NH])=O + [CH2]C=NCS(C)(=O)=O, 85.0
- C-N: CC(=O)NCC=[N] + [CH2]S(C)(=O)=O, 79.4
- C-H: CC(=O)N[CH]C=NCS(C)(=O)=O + hydrogen atom ([H]), 78.3
- C-S: CC(=O)NCC=NC[S](=O)=O + methyl radical ([CH3]), 72.8
- C-S: [CH2]N=CCNC(C)=O + C[S](=O)=O, 59.6